Enthalpies of isomers (calculated, gas phase, 298.15 K)

**C18H16N2O (±0.3 kcal/mol)**

| isomer | relative enthalpy (kcal/mol) |
| --- | --- |
| C(=C/c1cnno1)/c1ccc2ccc3c(c2c1)CCCC3 | 3.7 |
| C(=C\c1cnno1)/c1ccc2ccc3c(c2c1)CCCC3 | 0.0 |

**C10H18BNO4S (±0.3 kcal/mol)**

| isomer | relative enthalpy (kcal/mol) |
| --- | --- |
| O=[N+]([O-])[C@H]1CC[C@@H](B(O)O)[C@H]1CSC1CCC1 | 3.6 |
| O=[N+]([O-])[C@H]1CC[C@H](B(O)O)[C@H]1CSC1CCC1 | 2.9 |
| O=[N+]([O-])[C@H]1CC[C@H](B(O)O)[C@@H]1CSC1CCC1 | 1.6 |
| O=[N+]([O-])[C@H]1CC[C@@H](B(O)O)[C@@H]1CSC1CCC1 | 0.0 |

**C16H19N (±0.7 kcal/mol)**

| isomer | relative enthalpy (kcal/mol) |
| --- | --- |
| Nc1ccc(/C=C/C=C/C=C/C2CCC2)cc1 | 45.8 |
| c1ccc(CCNCCc2ccccc2)cc1 | 6.9 |
| NC[C@H](CCc1ccccc1)c1ccccc1 | 1.8 |
| Cc1ccc(C[C@H](CN)c2ccccc2)cc1 | 0.0 |
| Cc1ccc([C@H](CN)Cc2ccccc2)cc1 | 0.0 |

**C6H13BO3 (±0.5 kcal/mol)**

| isomer | relative enthalpy (kcal/mol) |
| --- | --- |
| CC(C)/C=C/[C@H](O)B(O)O | 12.3 |
| CC(C)(C)CC(=O)B(O)O | 0.0 |

**C7H17BN2O2 (±0.2 kcal/mol)**

| isomer | relative enthalpy (kcal/mol) |
| --- | --- |
| NN[C@H]1CCCC[C@@H](B(O)O)C1 | 2.4 |
| NN[C@H]1CCCC[C@H](B(O)O)C1 | 0.0 |

**C10H10N2O4 (±0.3 kcal/mol)**

| isomer | relative enthalpy (kcal/mol) |
| --- | --- |
| O=[N+]([O-])c1ccc(C/C(=N/O)[C@H]2CO2)cc1 | 0.5 |
| O=[N+]([O-])c1ccc(C/C(=N\O)[C@H]2CO2)cc1 | 0.0 |